**Vibrations (computed, gas phase, harmonic)**

**C[C@@H](N)O[C@@H](N)c1ccnc2c([N+](=O)[O-])[nH]c(Cl)c12, C10H12ClN5O3**

Frequencies (harmonic, cm-1): 31, 40, 55, 77, 93, 113, 122, 154, 181, 186, 210, 230, 245, 252, 268, 300, 333, 372, 393, 399, 417, 449, 495, 530, 555, 561, 592, 619, 644, 666, 682, 719, 747, 757, 797, 830, 853, 865, 881, 903, 907, 972, 986, 1020, 1027, 1062, 1077, 1122, 1149, 1157, 1185, 1191, 1219, 1272, 1273, 1323, 1336, 1362, 1378, 1390, 1405, 1418, 1421, 1434, 1436, 1450, 1490, 1505, 1505, 1560, 1584, 1604, 1647, 1650, 1666, 3004, 3037, 3044, 3126, 3136, 3165, 3226, 3489, 3501, 3586, 3593, 3622
Zero-point energy: 618 kJ/mol
Entropy at 298.15 K (vibrations below 60 cm^-1 counted as 60): 564.9 J/(mol K)
Rotational constants (GHz): 0.694, 0.193, 0.158

**C[C@@H](N)OC1CCOCC1, C7H15NO2**

Frequencies (harmonic, cm-1): 41, 70, 116, 193, 224, 248, 275, 310, 378, 410, 429, 477, 499, 528, 538, 684, 813, 832, 848, 870, 895, 906, 943, 1013, 1022, 1030, 1035, 1072, 1098, 1112, 1150, 1159, 1191, 1213, 1261, 1275, 1280, 1336, 1361, 1364, 1370, 1392, 1397, 1402, 1410, 1434, 1449, 1466, 1480, 1495, 1499, 1502, 1514, 1665, 3000, 3007, 3016, 3032, 3042, 3050, 3051, 3089, 3102, 3109, 3113, 3130, 3153, 3509, 3602
Zero-point energy: 592 kJ/mol
Entropy at 298.15 K (vibrations below 60 cm^-1 counted as 60): 414.5 J/(mol K)
Rotational constants (GHz): 2.544, 0.790, 0.741

**C[C@@H](N)Oc1ccnnc1, C6H9N3O**

Frequencies (harmonic, cm-1): 62, 98, 154, 220, 232, 308, 336, 375, 399, 474, 517, 556, 621, 669, 760, 808, 827, 851, 913, 935, 954, 981, 1004, 1028, 1058, 1094, 1122, 1198, 1208, 1289, 1300, 1331, 1381, 1409, 1412, 1457, 1477, 1497, 1501, 1607, 1621, 1676, 3056, 3071, 3139, 3160, 3187, 3194, 3213, 3525, 3616
Zero-point energy: 406 kJ/mol
Entropy at 298.15 K (vibrations below 60 cm^-1 counted as 60): 392.1 J/(mol K)
Rotational constants (GHz): 3.604, 0.779, 0.687

**C[C@@H](N)Sc1nc([N+](=O)[O-])cn1C, C6H10N4O2S**

Frequencies (harmonic, cm-1): 30, 61, 66, 71, 93, 134, 195, 207, 217, 232, 288, 292, 347, 394, 409, 426, 486, 526, 588, 607, 611, 698, 733, 754, 802, 837, 850, 924, 1012, 1021, 1056, 1072, 1154, 1157, 1164, 1181, 1254, 1297, 1332, 1364, 1404, 1419, 1432, 1437, 1466, 1493, 1495, 1498, 1502, 1530, 1572, 1603, 1666, 3044, 3058, 3108, 3128, 3135, 3143, 3165, 3299, 3505, 3600
Zero-point energy: 464 kJ/mol
Entropy at 298.15 K (vibrations below 60 cm^-1 counted as 60): 491.2 J/(mol K)
Rotational constants (GHz): 1.123, 0.462, 0.336

**C[C@@H](N)[Si@@](C)(C/C=N/O)c1cc(Cc2ccsc2)c2cnoc2n1, C16H20N4O2SSi**

Frequencies (harmonic, cm-1): 9, 23, 36, 44, 45, 65, 75, 77, 95, 122, 128, 141, 155, 172, 179, 193, 198, 213, 235, 250, 272, 280, 304, 315, 321, 339, 360, 372, 390, 402, 449, 465, 505, 526, 550, 559, 594, 620, 624, 629, 647, 660, 695, 703, 729, 736, 748, 768, 793, 807, 814, 828, 848, 873, 887, 888, 891, 896, 925, 930, 935, 939, 949, 951, 962, 969, 1002, 1067, 1080, 1092, 1102, 1108, 1156, 1174, 1190, 1192, 1195, 1197, 1214, 1264, 1278, 1284, 1289, 1295, 1316, 1337, 1355, 1374, 1385, 1405, 1419, 1426, 1450, 1451, 1463, 1466, 1480, 1493, 1498, 1513, 1519, 1584, 1627, 1644, 1660, 1692, 2996, 3019, 3025, 3028, 3040, 3086, 3087, 3088, 3110, 3117, 3119, 3134, 3176, 3196, 3236, 3249, 3252, 3471, 3554, 3838
Zero-point energy: 901 kJ/mol
Entropy at 298.15 K (vibrations below 60 cm^-1 counted as 60): 700.9 J/(mol K)
Rotational constants (GHz): 0.328, 0.136, 0.112

**C[C@@H](N)[Si@](C)(C/C=N/O)c1cc(Cc2ccsc2)c2cnoc2n1, C16H20N4O2SSi**

Frequencies (harmonic, cm-1): 16, 21, 36, 43, 51, 60, 66, 83, 93, 116, 128, 151, 159, 174, 178, 189, 198, 218, 232, 235, 256, 276, 283, 303, 310, 330, 347, 386, 388, 438, 459, 467, 501, 515, 555, 566, 588, 615, 622, 624, 647, 665, 691, 696, 716, 732, 767, 787, 793, 809, 815, 821, 845, 855, 869, 883, 896, 904, 915, 920, 930, 941, 946, 952, 955, 974, 995, 1060, 1061, 1087, 1099, 1102, 1157, 1175, 1177, 1185, 1193, 1202, 1220, 1262, 1277, 1288, 1299, 1307, 1319, 1341, 1345, 1371, 1387, 1408, 1425, 1437, 1459, 1460, 1465, 1468, 1479, 1489, 1499, 1504, 1522, 1592, 1634, 1646, 1661, 1696, 3013, 3025, 3029, 3034, 3043, 3083, 3087, 3090, 3099, 3111, 3113, 3119, 3183, 3209, 3244, 3244, 3255, 3478, 3561, 3766
Zero-point energy: 900 kJ/mol
Entropy at 298.15 K (vibrations below 60 cm^-1 counted as 60): 704.0 J/(mol K)
Rotational constants (GHz): 0.242, 0.168, 0.112